Bonds broken and formed (computed, gas phase, 298.15 K, bond dissociation enthalpies in kcal/mol, from a machine-learned potential, ±0.5 kcal/mol):

CC(=N)c1ccc(N)cc1 + CCl -> C + CC(=N)c1ccc(N)cc1Cl
Broken: H-C in CC(=N)c1ccc(N)cc1 112.8, C-Cl in CCl 83.6
Formed: H-C in C 104.7, C-Cl in CC(=N)c1ccc(N)cc1Cl 93.6
ΔH = 196.4 - 198.3 = -1.9 kcal/mol

NC=CC=CCF + F -> FC=CC=CCF + N
Broken: C-N in NC=CC=CCF 104.0, F-H in F 136.3
Formed: C-F in FC=CC=CCF 124.4, N-H in N 107.2
ΔH = 240.3 - 231.6 = 8.7 kcal/mol

NC(=O)c1cccc(OC[N+](=O)[O-])c1 + Br -> O=[N+]([O-])CBr + NC(=O)c1cccc(O)c1
Broken: C-O in NC(=O)c1cccc(OC[N+](=O)[O-])c1 66.2, Br-H in Br 87.2
Formed: C-Br in O=[N+]([O-])CBr 63.4, O-H in NC(=O)c1cccc(O)c1 88.6
ΔH = 153.4 - 152.0 = 1.4 kcal/mol